Calculated positions (Å), a relaxed molecule. Atoms in the order of the SMILES, hydrogens last

atom	x (Å)	y (Å)	z (Å)
C1	1.35	-3.35	0.67
C2	0.82	-2.29	0.04
C3	0.82	-0.96	0.61
C4	0.30	0.12	0.02
O5	-0.21	0.04	-1.26
C6	-1.55	0.32	-1.36
C7	-1.94	0.48	-2.80
O8	-2.27	0.41	-0.41
C9	0.31	1.48	0.60
O10	-0.04	2.44	-0.05
C11	0.76	1.67	2.04
O12	0.73	3.02	2.38
H13	1.33	-4.33	0.22
H14	1.81	-3.25	1.64
H15	0.36	-2.41	-0.94
H16	1.28	-0.84	1.58
H17	-1.51	1.41	-3.17
H18	-3.02	0.52	-2.88
H19	-1.54	-0.34	-3.39
H20	1.77	1.27	2.16
H21	0.09	1.09	2.68
H22	0.36	3.48	1.62

Bonds of each atom but hydrogen, with their lengths:
C1: C2 1.34, H13 1.08, H14 1.08
C2: C1 1.34, C3 1.45, H15 1.09
C3: C2 1.45, C4 1.34, H16 1.08
C4: C3 1.34, O5 1.38, C9 1.48
O5: C4 1.38, C6 1.37
C6: O5 1.37, C7 1.50, O8 1.20
C7: C6 1.50, H17 1.09, H18 1.08, H19 1.09
O8: C6 1.20
C9: C4 1.48, O10 1.21, C11 1.52
O10: C9 1.21
C11: C9 1.52, O12 1.39, H20 1.09, H21 1.09
O12: C11 1.39, H22 0.96

Double bonds: C1=C2, C3=C4, C6=O8, C9=O10

SMILES: C=C/C=C(\OC(C)=O)C(=O)CO